Conformers (calculated, gas phase, atoms numbered as in the SMILES, hydrogens last, ±0.4 kJ/mol)

**C(=C/c1ccccc1)/C=C/c1ccco1**

conformer: shape | energy above the lowest (kJ/mol)
- 1: C1-C2-C3-C4 -40°; C2-C1-C9-C10 177°; C9-C10-C11-C12 -180° | 0.0
- 2: C1-C2-C3-C4 -141°; C2-C1-C9-C10 -177°; C9-C10-C11-C12 -2° | 4.6
- 3: C1-C2-C3-C4 44°; C2-C1-C9-C10 36°; C9-C10-C11-C12 -180° | 16.8
- 4: C1-C2-C3-C4 -45°; C2-C1-C9-C10 -36°; C9-C10-C11-C12 -11° | 23.2

**C(/C=C/c1cccs1)=C\Cc1ccccc1**

- 1: C9-C1-C2-C3 180°; C2-C3-C4-C5 -180°; C1-C9-C10-C11 0°; C9-C10-C11-C12 -89° | 0.0
- 2: C9-C1-C2-C3 179°; C2-C3-C4-C5 178°; C1-C9-C10-C11 -123°; C9-C10-C11-C12 62° | 0.9
- 3: C9-C1-C2-C3 -179°; C2-C3-C4-C5 -178°; C1-C9-C10-C11 121°; C9-C10-C11-C12 139° | 1.0
- 4: C9-C1-C2-C3 180°; C2-C3-C4-C5 0°; C1-C9-C10-C11 0°; C9-C10-C11-C12 -89° | 4.7
- 5: C9-C1-C2-C3 -179°; C2-C3-C4-C5 1°; C1-C9-C10-C11 122°; C9-C10-C11-C12 136° | 5.5

**C(/C=C\c1cccs1)=C/Cc1ccccc1**

- 1: C9-C1-C2-C3 -175°; C2-C3-C4-C5 -172°; C1-C9-C10-C11 109°; C9-C10-C11-C12 -61° | 0.0
- 2: C9-C1-C2-C3 170°; C2-C3-C4-C5 -31°; C1-C9-C10-C11 116°; C9-C10-C11-C12 127° | 1.7
- 3: C9-C1-C2-C3 -173°; C2-C3-C4-C5 34°; C1-C9-C10-C11 -114°; C9-C10-C11-C12 -129° | 1.7
- 4: C9-C1-C2-C3 169°; C2-C3-C4-C5 -31°; C1-C9-C10-C11 -107°; C9-C10-C11-C12 61° | 1.7

**C(=C/Cc1ccccc1)/C=C/c1cccs1**

- 1: C1-C2-C3-C4 -108°; C2-C3-C4-C5 -125°; C2-C1-C10-C11 179°; C10-C11-C12-C13 -179° | 0.0
- 2: C1-C2-C3-C4 -112°; C2-C3-C4-C5 60°; C2-C1-C10-C11 179°; C10-C11-C12-C13 179° | 0.1
- 3: C1-C2-C3-C4 -110°; C2-C3-C4-C5 -118°; C2-C1-C10-C11 178°; C10-C11-C12-C13 178° | 0.1
- 4: C1-C2-C3-C4 -113°; C2-C3-C4-C5 -119°; C2-C1-C10-C11 -179°; C10-C11-C12-C13 -177° | 0.1
- 5: C1-C2-C3-C4 -109°; C2-C3-C4-C5 -124°; C2-C1-C10-C11 179°; C10-C11-C12-C13 1° | 4.8

**C(=C/c1cccs1)/C=C/Cc1ccccc1**

- 1: C1-C2-C3-C4 -32°; C2-C1-C8-C9 175°; C8-C9-C10-C11 6°; C9-C10-C11-C12 -88° | 0.0
- 2: C1-C2-C3-C4 -37°; C2-C1-C8-C9 176°; C8-C9-C10-C11 -115°; C9-C10-C11-C12 -120° | 3.0
- 3: C1-C2-C3-C4 32°; C2-C1-C8-C9 -173°; C8-C9-C10-C11 -120°; C9-C10-C11-C12 -134° | 3.0
- 4: C1-C2-C3-C4 34°; C2-C1-C8-C9 -174°; C8-C9-C10-C11 119°; C9-C10-C11-C12 135° | 3.0
- 5: C1-C2-C3-C4 32°; C2-C1-C8-C9 -173°; C8-C9-C10-C11 -118°; C9-C10-C11-C12 64° | 3.1

**C(/C=C\c1cccs1)=C/c1ccccc1**

- 1: C9-C1-C2-C3 167°; C2-C3-C4-C5 -29°; C1-C9-C10-C11 -34° | 0.0
- 2: C9-C1-C2-C3 177°; C2-C3-C4-C5 -36°; C1-C9-C10-C11 46° | 6.0
- 3: C9-C1-C2-C3 -50°; C2-C3-C4-C5 140°; C1-C9-C10-C11 -48° | 15.7